# Calculated isomers (isolated molecules, 298.15 K)

## C12H14N2O4S2 (±4 kJ/mol)

isomer: enthalpy above the lowest of these (kJ/mol)
NS(=O)(=O)c1scc2c(CO[C@@H]3CCCO3)ccnc12: 0
O=S(=O)(Nc1cccs1)c1cnccc1CCOCO: 15
C#C[C@@H]1CN[C@@H](S(=O)(=O)c2cccc(S(N)(=O)=O)c2)C1: 141

## C14H19NO5S (±1.3 kJ/mol)

CCN(C(=O)O)c1oc(C=O)c2c1CC[C@@H](SC)[C@H]2OC: 0
CCN(C(=O)O)c1oc(C=O)c2c1CC[C@@H](SC)[C@@H]2OC: 4

## C4H7BrS (±1.2 kJ/mol)

CS/C=C\CBr: 73
Br[C@@H]1CCCS1: 0
CS/C(C)=C/Br: 70

## C15H25NO (±1.1 kJ/mol)

O[C@@H]([C@@H]1CCNC1)[C@@H]1CC[C@@H]2[C@@H]1CC[C@H]1C[C@@H]12: 160
O[C@@H]([C@@H]1CCNC1)[C@@H]1CC[C@H]2[C@H]1CC[C@H]1C[C@H]12: 0
O[C@@H]([C@@H]1CCNC1)[C@@H]1CC[C@@H]2[C@H]1CC[C@@H]1C[C@H]12: 101

## C8H12BrFN2O (±1 kJ/mol)

C=C[C@@H]1[C@H](Br)C[C@@H](F)[C@@H]2O[C@]12NN: 4
C=C[C@@H]1[C@@H](Br)C[C@H](F)[C@@H]2O[C@]12NN: 0
C=C[C@@H]1[C@@H](Br)C[C@@H](F)[C@H]2O[C@]12NN: 192

## C10H9FO3 (±1 kJ/mol)

O=C(O)/C=C/[C@@H](O)c1ccc(F)cc1: 0
O=C(O)/C=C\[C@@H](O)c1ccc(F)cc1: 3